## Enthalpies of isomers (computed, gas phase, 298.15 K)

### C13H13N (±1 kJ/mol)

isomer	enthalpy above the lowest of these (kJ/mol)
C=CC[C@H]1C[C@@H]1c1ccc(C#N)cc1	0
C=CC[C@H]1C[C@H]1c1ccc(C#N)cc1	6

### C10H16N6O (±3 kJ/mol)

isomer	enthalpy above the lowest of these (kJ/mol)
CC(=O)N[C@H]1CCN[C@H](/N=C/c2nnc[nH]2)C1	0
O=C(N[C@]12CCCC[C@H]1CNC2)n1cnnn1	54
C[C@]1(O)CC[C@H]2NCc3nnc(NN)nc3[C@H]21	107
C=CC[C@]1(N(C)C(=O)Nc2cn[nH]n2)N[C@H]1C	151
CC(=O)N(CN(C)C)c1c[nH]cc1N(N)C#N	178
NN[C@H]1N[C@H]2C[C@H](/N=C/n3ccnc3)[C@H]2[C@H]1O	230
CN[C@H]1C[C@@H](CO)NCN1C#Cc1cn[nH]n1	284

### C14H22N4O4S2 (±1.4 kJ/mol)

isomer	enthalpy above the lowest of these (kJ/mol)
O=CN([C@H]1CNC[C@H]2CSC[C@@H]2[C@H]([N+](=O)[O-])C1)[C@@]12NCO[C@@H]1CS2	0
O=CN([C@H]1CNC[C@H]2CSC[C@@H]2[C@H]([N+](=O)[O-])C1)[C@@]12NCO[C@H]1CS2	129
O=CN([C@H]1CNC[C@H]2CSC[C@H]2[C@@H]([N+](=O)[O-])C1)[C@]12NCO[C@@H]1CS2	143
O=CN([C@H]1CNC[C@H]2CSC[C@H]2[C@H]([N+](=O)[O-])C1)[C@@]12NCO[C@H]1CS2	148